Computed enthalpies of isomers (isolated molecules, 298.15 K, machine-learned potential, ±0.3 kcal/mol):

C5H7F3N2O2S:

isomer	enthalpy above the lowest of these (kcal/mol)
CS(=O)(=O)C[C@](N)(C#N)C(F)(F)F	0.5
CS(=O)(=O)[C@](N)(C#N)CC(F)(F)F	0.0

C16H24N4O2:

isomer	enthalpy above the lowest of these (kcal/mol)
O=C(Nc1cc[nH]c1)N[C@H]1CNCC[C@H]2C[C@@H]3OCC[C@H]3[C@H]21	16.1
O=C(Nc1cc[nH]c1)N[C@H]1CNCC[C@H]2C[C@H]3OCC[C@@H]3[C@H]21	8.6
O=C(Nc1cc[nH]c1)N[C@H]1CNCC[C@@H]2C[C@H]3OCC[C@@H]3[C@H]21	8.7
O=C(Nc1cc[nH]c1)N[C@H]1CNCC[C@@H]2C[C@H]3OCC[C@H]3[C@@H]21	0.0

C14H23ClFN3OS:

isomer	enthalpy above the lowest of these (kcal/mol)
O/N=C/N1C[C@H]2CCCS[C@H]2[C@H]1NC[C@H]1CCC[C@]1(F)Cl	1.7
O/N=C/N1C[C@H]2CCCS[C@@H]2[C@@H]1NC[C@H]1CCC[C@@]1(F)Cl	0.1
O/N=C/N1C[C@H]2CCCS[C@H]2[C@H]1NC[C@@H]1CCC[C@]1(F)Cl	0.0
O/N=C/N1C[C@H]2CCCS[C@@H]2[C@@H]1NC[C@@H]1CCC[C@]1(F)Cl	0.3